Distorted molecules: calculated positions (bohr), relaxed positions (bohr), forces (hartree/bohr, ±0.00018) and work on the way back, half of force times distance (hartree); atoms in the order of the SMILES, hydrogens last

F[C@@H](Cl)c1ccncc1:

F1: at (0.640, 4.622, -2.403); relaxed (0.640, 4.622, -2.403); force (-0.0001, -0.0020, 0.0008); work (0.0000)
C2: at (1.346, 2.169, -2.715); relaxed (1.346, 2.169, -2.715); force (0.0008, -0.0028, -0.0018); work (0.0000)
Cl3: at (4.707, 2.028, -2.694); relaxed (4.707, 2.028, -2.694); force (-0.0007, -0.0002, 0.0004); work (0.0000)
C4: at (0.268, 0.536, -0.669); relaxed (0.268, 0.536, -0.669); force (-0.0056, 0.0451, 0.0210); work (0.0000)
C5: at (0.105, -1.980, -0.813); relaxed (0.175, -2.069, -0.984); force (0.0464, -0.0585, -0.1129); work (0.0139)
C6: at (-0.835, -3.527, 0.946); relaxed (-0.835, -3.527, 0.946); force (-0.0198, -0.0105, 0.0412); work (0.0000)
N7: at (-1.732, -2.569, 3.104); relaxed (-1.732, -2.569, 3.104); force (-0.0044, -0.0022, 0.0095); work (0.0000)
C8: at (-1.627, -0.066, 3.374); relaxed (-1.627, -0.066, 3.374); force (0.0001, -0.0008, -0.0003); work (0.0000)
C9: at (-0.654, 1.568, 1.556); relaxed (-0.654, 1.568, 1.556); force (-0.0007, 0.0084, 0.0032); work (0.0000)
H10: at (0.757, 1.562, -4.586); relaxed (0.757, 1.562, -4.586); force (-0.0001, -0.0003, -0.0001); work (0.0000)
H11: at (0.883, -2.953, -2.686); relaxed (0.883, -2.953, -2.686); force (-0.0170, 0.0212, 0.0406); work (0.0000)
H12: at (-0.937, -5.559, 0.755); relaxed (-0.937, -5.559, 0.755); force (0.0016, 0.0018, -0.0030); work (0.0000)
H13: at (-2.360, 0.681, 5.129); relaxed (-2.360, 0.681, 5.129); force (-0.0001, 0.0001, 0.0001); work (0.0000)
H14: at (-0.630, 3.581, 1.871); relaxed (-0.630, 3.581, 1.871); force (-0.0004, 0.0006, 0.0011); work (0.0000)

Sum of the work: 0.0139 hartree. Energy above the relaxed shape: 0.0145 hartree

CS(=O)(=O)/C=N/OC(=O)COC(F)(F)F:

C1: at (5.757, -2.459, 3.643); relaxed (5.676, -2.535, 3.487); force (0.0628, -0.0708, -0.1124); work (0.0089)
S2: at (6.514, 0.316, 1.851); relaxed (6.734, 0.149, 1.847); force (0.0583, -0.1800, -0.0692); work (0.0216)
O3: at (7.343, 1.944, 3.621); relaxed (7.595, 2.006, 3.610); force (0.0452, 0.1154, 0.0862); work (0.0088)
O4: at (8.243, -0.734, -0.079); relaxed (8.310, -0.612, -0.211); force (-0.0350, 0.0387, 0.0175); work (0.0000)
C5: at (3.912, 1.473, 0.492); relaxed (3.952, 1.407, 0.465); force (-0.0840, -0.0292, -0.0101); work (-0.0006)
N6: at (1.818, 0.094, 0.929); relaxed (1.883, 0.261, 0.840); force (0.0513, 0.0826, -0.0344); work (0.0101)
O7: at (-0.328, 1.601, -0.385); relaxed (-0.083, 1.544, -0.408); force (0.0995, -0.0144, 0.0421); work (0.0121)
C8: at (-2.322, 0.303, 0.273); relaxed (-2.377, 0.369, -0.067); force (-0.0381, 0.1025, -0.1487); work (0.0297)
O9: at (-2.483, -1.548, 1.281); relaxed (-2.740, -1.503, 1.105); force (-0.0278, -0.1068, 0.0787); work (-0.0058)
C10: at (-4.013, 1.879, -1.688); relaxed (-4.320, 1.967, -1.440); force (-0.1798, -0.0535, 0.4337); work (0.0790)
O11: at (-6.863, 0.862, -1.450); relaxed (-6.754, 0.883, -1.240); force (0.0587, 0.0725, 0.0923); work (0.0137)
C12: at (-7.578, -0.487, -3.357); relaxed (-7.427, -0.605, -3.188); force (0.0552, -0.2593, 0.3988); work (0.0532)
F13: at (-7.724, 0.620, -5.017); relaxed (-7.754, 0.726, -5.314); force (-0.0715, 0.2641, -0.4632); work (0.0839)
F14: at (-5.753, -2.201, -3.570); relaxed (-5.699, -2.363, -3.705); force (0.0288, -0.0595, -0.0266); work (0.0074)
F15: at (-9.654, -1.750, -2.633); relaxed (-9.575, -1.711, -2.613); force (-0.0163, -0.0024, -0.0097); work (-0.0008)
H16: at (7.696, -3.337, 4.325); relaxed (7.375, -3.324, 4.335); force (-0.0400, 0.0271, -0.0157); work (0.0065)
H17: at (4.868, -3.947, 2.193); relaxed (4.839, -3.854, 2.159); force (0.0165, 0.0329, 0.0383); work (0.0006)
H18: at (4.630, -1.963, 5.010); relaxed (4.333, -1.964, 4.927); force (-0.0641, 0.0194, 0.0794); work (0.0062)
H19: at (4.239, 3.168, -0.654); relaxed (4.194, 3.119, -0.642); force (-0.0114, -0.0040, 0.0042); work (0.0004)
H20: at (-4.345, 3.794, -0.513); relaxed (-4.408, 3.812, -0.542); force (0.0100, -0.0397, -0.0328); work (-0.0002)
H21: at (-3.743, 2.237, -3.200); relaxed (-3.750, 2.231, -3.399); force (0.0818, 0.0644, -0.3484); work (0.0342)

Sum of the work: 0.3690 hartree. Energy above the relaxed shape: 0.3167 hartree

CC(C)(C)CC(=O)/C=C\c1ccccc1:

C1: at (4.058, 1.331, -1.271); relaxed (3.950, 1.286, -1.459); force (-0.0289, -0.0480, -0.1971); work (0.0212)
C2: at (1.829, 3.083, -1.895); relaxed (1.751, 3.080, -1.985); force (0.0097, -0.0010, -0.0469); work (0.0017)
C3: at (2.648, 5.816, -1.636); relaxed (2.594, 5.820, -1.633); force (0.0016, -0.0096, -0.0519); work (-0.0001)
C4: at (0.801, 2.647, -4.759); relaxed (0.880, 2.717, -4.714); force (0.0549, -0.0081, 0.0082); work (0.0021)
C5: at (-0.292, 2.558, -0.230); relaxed (-0.511, 2.461, -0.284); force (-0.1307, -0.0388, 0.0027); work (0.0161)
C6: at (0.013, 2.559, 2.697); relaxed (-0.142, 2.535, 2.551); force (-0.3927, -0.1902, -0.2441); work (0.0505)
O7: at (1.605, 3.345, 3.514); relaxed (1.705, 3.419, 3.587); force (0.3856, 0.1865, 0.2290); work (0.0345)
C8: at (-2.445, 1.602, 4.049); relaxed (-2.323, 1.637, 4.115); force (0.0300, 0.0626, 0.0517); work (0.0046)
C9: at (-3.335, -0.727, 4.278); relaxed (-3.353, -0.675, 4.104); force (-0.0395, -0.0252, -0.0480); work (0.0039)
C10: at (-2.763, -2.976, 2.431); relaxed (-2.473, -2.875, 2.654); force (0.1543, 0.1236, 0.1141); work (0.0413)
C11: at (0.166, -3.150, 2.512); relaxed (0.095, -3.321, 2.228); force (-0.2871, -0.2849, -0.2012); work (0.0631)
C12: at (0.804, -5.489, 0.897); relaxed (0.873, -5.398, 0.821); force (-0.0575, 0.0517, 0.0444); work (-0.0013)
C13: at (-1.079, -7.309, -0.088); relaxed (-0.900, -7.067, -0.167); force (0.0732, 0.0310, -0.0052); work (0.0105)
C14: at (-3.552, -6.792, 0.228); relaxed (-3.460, -6.664, 0.281); force (-0.0169, 0.0118, 0.0153); work (0.0004)
C15: at (-4.380, -4.598, 1.634); relaxed (-4.237, -4.594, 1.695); force (-0.0359, -0.0750, -0.0468); work (-0.0041)
H16: at (3.593, -0.734, -1.942); relaxed (3.362, -0.679, -1.696); force (-0.0002, 0.0324, 0.0303); work (0.0046)
H17: at (4.666, 1.534, 0.425); relaxed (4.675, 1.532, 0.449); force (0.0486, 0.0086, 0.1086); work (0.0015)
H18: at (5.546, 1.598, -2.995); relaxed (5.483, 1.650, -2.787); force (-0.0221, 0.0072, 0.0503); work (0.0061)
H19: at (1.051, 6.981, -2.029); relaxed (1.037, 7.116, -2.029); force (-0.0109, 0.0129, -0.0030); work (0.0009)
H20: at (3.272, 6.167, 0.155); relaxed (3.256, 6.156, 0.282); force (0.0170, 0.0109, 0.0495); work (0.0029)
H21: at (4.177, 6.318, -2.968); relaxed (4.126, 6.256, -2.944); force (-0.0071, -0.0043, 0.0044); work (0.0004)
H22: at (-0.883, 3.840, -4.929); relaxed (-0.715, 3.949, -5.152); force (0.0117, 0.0048, -0.0124); work (0.0026)
H23: at (0.170, 0.671, -5.146); relaxed (0.297, 0.766, -5.054); force (0.0071, 0.0122, 0.0097); work (0.0015)
H24: at (2.638, 2.973, -6.111); relaxed (2.408, 3.165, -6.021); force (-0.0537, 0.0021, 0.0263); work (0.0076)
H25: at (-2.414, 4.028, -0.444); relaxed (-2.051, 3.795, -0.667); force (0.0667, -0.0364, 0.0006); work (0.0163)
H26: at (-1.296, 0.539, -0.910); relaxed (-1.278, 0.605, -0.765); force (0.0261, 0.0502, 0.0227); work (0.0035)
H27: at (-2.949, 3.296, 5.534); relaxed (-3.058, 3.046, 5.403); force (0.0026, -0.0488, -0.0347); work (0.0082)
H28: at (-5.048, -0.965, 5.346); relaxed (-4.976, -0.999, 5.311); force (-0.0026, -0.0023, 0.0112); work (-0.0003)
H29: at (1.440, -2.290, 3.056); relaxed (1.487, -2.061, 3.036); force (0.2120, 0.1680, 0.1043); work (0.0232)
H30: at (2.704, -5.635, 0.460); relaxed (2.867, -5.722, 0.513); force (0.0364, -0.0143, -0.0076); work (0.0034)
H31: at (-0.291, -8.868, -1.340); relaxed (-0.292, -8.683, -1.257); force (-0.0176, 0.0201, 0.0221); work (0.0028)
H32: at (-4.781, -8.156, -0.568); relaxed (-4.847, -7.965, -0.463); force (-0.0210, -0.0044, -0.0027); work (0.0001)
H33: at (-6.310, -4.190, 2.055); relaxed (-6.228, -4.285, 2.047); force (-0.0130, -0.0053, -0.0039); work (-0.0003)

Sum of the work: 0.3296 hartree. Energy above the relaxed shape: 0.3157 hartree